# Calculated conformers (isolated molecules, atoms numbered as in the SMILES, hydrogens last, machine-learned potential, ±0.1 kcal/mol)

## Nc1ccc(C[C@H](Cl)c2ccncc2)cc1

conformer,shape,energy above the lowest (kcal/mol)
1,H17-N1-C2-C3 -156°; C4-C5-C6-C7 -94°; C5-C6-C7-Cl8 -175°; C6-C7-C9-C10 -99°,0.00
2,H17-N1-C2-C3 27°; C4-C5-C6-C7 -91°; C5-C6-C7-Cl8 -175°; C6-C7-C9-C10 -104°,0.06
3,H17-N1-C2-C3 -157°; C4-C5-C6-C7 -88°; C5-C6-C7-Cl8 68°; C6-C7-C9-C10 86°,0.85
4,H17-N1-C2-C3 157°; C4-C5-C6-C7 -78°; C5-C6-C7-Cl8 -64°; C6-C7-C9-C10 -102°,1.39

## C#Cc1c[nH]c2cc(Cc3ccccc3)ccc12

conformer,shape,energy above the lowest (kcal/mol)
1,C7-C8-C9-C10 118°; C8-C9-C10-C11 135°,0.00
2,C7-C8-C9-C10 -118°; C8-C9-C10-C11 -130°,0.02
3,C7-C8-C9-C10 -110°; C8-C9-C10-C11 63°,0.11
4,C7-C8-C9-C10 -58°; C8-C9-C10-C11 -61°,0.13

## CNc1cccc(C(=O)c2ccc3cnsc3c2)c1

conformer,shape,energy above the lowest (kcal/mol)
1,C1-N2-C3-C4 165°; C6-C7-C8-O9 -148°; C7-C8-C10-C11 -153°,0.00
2,C1-N2-C3-C4 17°; C6-C7-C8-O9 -149°; C7-C8-C10-C11 -152°,0.17
3,C1-N2-C3-C4 -166°; C6-C7-C8-O9 149°; C7-C8-C10-C11 -33°,0.33
4,C1-N2-C3-C4 -166°; C6-C7-C8-O9 -29°; C7-C8-C10-C11 150°,0.40
5,C1-N2-C3-C4 17°; C6-C7-C8-O9 -31°; C7-C8-C10-C11 152°,0.54

## CC(=O)OCC(=O)CN

conformer,shape,energy above the lowest (kcal/mol)
1,C1-C2-O4-C5 172°; C2-O4-C5-C6 -70°; O4-C5-C6-O7 -10°; C5-C6-C8-N9 175°; C6-C8-N9-H17 56°,0.00
2,C1-C2-O4-C5 -174°; C2-O4-C5-C6 69°; O4-C5-C6-O7 15°; C5-C6-C8-N9 -161°; C6-C8-N9-H17 -33°,0.45
3,C1-C2-O4-C5 177°; C2-O4-C5-C6 82°; O4-C5-C6-O7 -178°; C5-C6-C8-N9 177°; C6-C8-N9-H17 62°,0.48
4,C1-C2-O4-C5 173°; C2-O4-C5-C6 -75°; O4-C5-C6-O7 0°; C5-C6-C8-N9 -20°; C6-C8-N9-H17 -78°,1.13
5,C1-C2-O4-C5 172°; C2-O4-C5-C6 -77°; O4-C5-C6-O7 5°; C5-C6-C8-N9 -167°; C6-C8-N9-H17 -24°,1.36

## CCc1ccc(-c2ccc(Cl)cc2)cc1

conformer,shape,energy above the lowest (kcal/mol)
1,C1-C2-C3-C4 -96°; C5-C6-C7-C8 -39°,0.00
2,C1-C2-C3-C4 27°; C5-C6-C7-C8 -142°,0.85

## NC(=O)[C@H]1CO[C@@H](OC(=O)c2noc(B(O)O)n2)C1

conformer,shape,energy above the lowest (kcal/mol)
1,H20-N1-C2-O3 -171°; N1-C2-C4-C5 -73°; O6-C7-O8-C9 -79°; C7-O8-C9-O10 -8°; O8-C9-C11-N12 -4°,0.00
2,H20-N1-C2-O3 -4°; N1-C2-C4-C5 -67°; O6-C7-O8-C9 -81°; C7-O8-C9-O10 -9°; O8-C9-C11-N12 -8°,1.44
3,H20-N1-C2-O3 -175°; N1-C2-C4-C5 105°; O6-C7-O8-C9 -167°; C7-O8-C9-O10 0°; O8-C9-C11-N12 0°,4.00
4,H20-N1-C2-O3 -3°; N1-C2-C4-C5 105°; O6-C7-O8-C9 -167°; C7-O8-C9-O10 0°; O8-C9-C11-N12 180°,4.36
5,H20-N1-C2-O3 157°; N1-C2-C4-C5 -14°; O6-C7-O8-C9 -85°; C7-O8-C9-O10 -4°; O8-C9-C11-N12 171°,5.00